Computed proton affinities (isolated molecules, 298.15 K, ±0.5 kcal/mol)

CC(=O)Nc1c[nH]c(F)n1

ion formed,atom,proton affinity (kcal/mol)
CC(=[OH+])Nc1c[nH]c(F)n1,O,219.3
CC(=O)Nc1c[nH]c(F)[nH+]1,N,218.9

CSCOC(=O)c1cccc(N)c1

ion formed,atom,proton affinity (kcal/mol)
CSCOC(=[OH+])c1cccc(N)c1,O,209.8
CSCOC(=O)c1cccc([NH3+])c1,N,207.9
C[SH+]COC(=O)c1cccc(N)c1,S,197.9
CSC[OH+]C(=O)c1cccc(N)c1,O,189.5